# Enthalpies of homolysis (computed, gas phase, 298.15 K, from a machine-learned potential, ±0.02 eV)

## CCC1CCC(Br)CC1

bond: radicals formed, enthalpy of homolysis (eV)
C-H: [CH2]CC1CCC(Br)CC1 + hydrogen atom ([H]), 4.377
C-H: CCC1[CH]CC(Br)CC1 + hydrogen atom ([H]), 4.294
C-H: C[CH]C1CCC(Br)CC1 + hydrogen atom ([H]), 4.281
C-H: CCC1CC[C](Br)CC1 + hydrogen atom ([H]), 4.235
C-H: CC[C]1CCC(Br)CC1 + hydrogen atom ([H]), 4.228
C-H: CCC1C[CH]C(Br)CC1 + hydrogen atom ([H]), 4.166
C-C: methyl radical ([CH3]) + [CH2]C1CCC(Br)CC1, 3.873
C-C: ethyl radical ([CH2]C) + BrC1CC[CH]CC1, 3.819
C-Br: CCC1CC[CH]CC1 + bromine atom ([Br]), 3.143

## CCC1CCC(C(=O)O)CC1

C-O: CCC1CCC([C]=O)CC1 + hydroxyl radical ([OH]), 4.730
O-H: CCC1CCC(C([O])=O)CC1 + hydrogen atom ([H]), 4.725
C-H: [CH2]CC1CCC(C(=O)O)CC1 + hydrogen atom ([H]), 4.389
C-H: CCC1C[CH]C(C(=O)O)CC1 + hydrogen atom ([H]), 4.323
C-H: CCC1[CH]CC(C(=O)O)CC1 + hydrogen atom ([H]), 4.298
C-H: C[CH]C1CCC(C(=O)O)CC1 + hydrogen atom ([H]), 4.279
C-H: CC[C]1CCC(C(=O)O)CC1 + hydrogen atom ([H]), 4.243
C-C: CCC1CC[CH]CC1 + O=[C]O, 3.995
C-H: CCC1CC[C](C(=O)O)CC1 + hydrogen atom ([H]), 3.937
C-C: methyl radical ([CH3]) + [CH2]C1CCC(C(=O)O)CC1, 3.881
C-C: ethyl radical ([CH2]C) + O=C(O)C1CC[CH]CC1, 3.816